**Conformers of C/C(=C\C#N)Cc1ccccc1, calculated (isolated molecules, atoms numbered as in the SMILES, hydrogens last, ±0.4 kJ/mol)**

{"conformer": "1", "shape": "C1-C2-C6-C7 180°; C2-C6-C7-C8 -88°", "energy_above_the_lowest_kj_per_mol": 0.00}
{"conformer": "2", "shape": "C1-C2-C6-C7 62°; C2-C6-C7-C8 64°", "energy_above_the_lowest_kj_per_mol": 0.87}